## Isomers, computed (isolated molecules, 298.15 K)

### C10H11N4OP (±0.3 kcal/mol)

isomer,ΔH relative to the lowest isomer listed (kcal/mol)
CP(C)c1cc(/C=N\O)c2cncnc2n1,2.4
CP(C)c1cc(/C=N/O)c2cncnc2n1,0.0

### C5H8ClN5O2 (±0.6 kcal/mol)

isomer,ΔH relative to the lowest isomer listed (kcal/mol)
NCNC(=O)c1noc(NN)c1Cl,59.0
NC(=O)c1nc(Cl)nn1[C@@H](N)CO,0.0

### C15H24N4O (±0.3 kcal/mol)

isomer,ΔH relative to the lowest isomer listed (kcal/mol)
C=C[C@@H]1CCCO[C@](CNc2cncnc2)(N(C)C)C1,0.0
C=C[C@@H]1CCCO[C@@](CNc2cncnc2)(N(C)C)C1,1.6

### C7H4N4O (±0.5 kcal/mol)

isomer,ΔH relative to the lowest isomer listed (kcal/mol)
C(#Cc1nc[nH]n1)c1cocn1,0.0
C#CC#Cc1n[nH]c(C(N)=O)n1,7.0

### C13H14N6OS (±0.3 kcal/mol)

isomer,ΔH relative to the lowest isomer listed (kcal/mol)
CC(=O)[C@@H]1NCSC[C@@H]1/N=N/c1ccc2ncnnc2c1,1.2
CC(=O)[C@@H]1NCSC[C@H]1/N=N/c1ccc2ncnnc2c1,0.0

### C6H11NO2S (±0.2 kcal/mol)

isomer,ΔH relative to the lowest isomer listed (kcal/mol)
C=CCN/C=C/S(C)(=O)=O,0.9
C=CCN/C=C\S(C)(=O)=O,0.0

### C8H11N3 (±0.2 kcal/mol)

isomer,ΔH relative to the lowest isomer listed (kcal/mol)
CN(/C=C/CC#N)CCC#N,0.0
CN(/C=C\CC#N)CCC#N,3.8

### C11H13NO3S (±0.7 kcal/mol)

isomer,ΔH relative to the lowest isomer listed (kcal/mol)
COc1ccc(/N=C/C=C/S(C)(=O)=O)cc1,29.7
CO[C@@](O)(C[S@@](C)=O)c1ccc(C#N)cc1,10.6
C[S@@](=O)/C=C/C(=O)OCc1ccc(N)cc1,10.8
CS(=O)(=O)CC(=O)/C=C/c1ccc(N)cc1,0.0
CO[C@@](O)(Cc1ccc(C#N)cc1)[S@@](C)=O,13.1
COc1ccc(/C=C/C=N/S(C)(=O)=O)cc1,18.2